Proton affinities, computed (isolated molecules, 298.15 K, machine-learned potential, ±2 kJ/mol):

O=[N+]([O-])c1ccncc1CO:

ion formed	atom	proton affinity (kJ/mol)
O=[N+]([O-])c1cc[nH+]cc1CO	N	896
O=[N+]([O-])c1ccncc1C[OH2+]	O	805

O=[N+]([O-])c1ccncc1F:

ion formed	atom	proton affinity (kJ/mol)
O=[N+]([O-])c1cc[nH+]cc1F	N	851

O=[N+]([O-])c1ccncc1S:

ion formed	atom	proton affinity (kJ/mol)
O=[N+]([O-])c1cc[nH+]cc1S	N	878
O=[N+]([O-])c1ccncc1[SH2+]	S	751

O=[N+]([O-])c1ccncc1[N+](=O)[O-]:

ion formed	atom	proton affinity (kJ/mol)
O=[N+]([O-])c1cc[nH+]cc1[N+](=O)[O-]	N	827